# Conformers, calculated (isolated molecules, atoms numbered as in the SMILES, hydrogens last, machine-learned potential, ±0.4 kJ/mol)

## CC(C)/C=N/OC(=O)Cc1ccc(N)cc1

conformer: shape | energy above the lowest (kJ/mol)
1: C1-C2-C4-N5 -112°; C4-N5-O6-C7 -162°; N5-O6-C7-O8 -177°; O6-C7-C9-C10 71°; C7-C9-C10-C11 58° | 0.0
2: C1-C2-C4-N5 124°; C4-N5-O6-C7 -167°; N5-O6-C7-O8 -178°; O6-C7-C9-C10 74°; C7-C9-C10-C11 -121° | 0.1
3: C1-C2-C4-N5 -4°; C4-N5-O6-C7 -175°; N5-O6-C7-O8 -179°; O6-C7-C9-C10 76°; C7-C9-C10-C11 55° | 0.3
4: C1-C2-C4-N5 1°; C4-N5-O6-C7 178°; N5-O6-C7-O8 -4°; O6-C7-C9-C10 -91°; C7-C9-C10-C11 116° | 2.1
5: C1-C2-C4-N5 122°; C4-N5-O6-C7 170°; N5-O6-C7-O8 0°; O6-C7-C9-C10 87°; C7-C9-C10-C11 61° | 2.1

## CC(C)/C=N\OC(=O)Cc1ccc(N)cc1

1: C1-C2-C4-N5 159°; C4-N5-O6-C7 157°; N5-O6-C7-O8 -1°; O6-C7-C9-C10 52°; C7-C9-C10-C11 77° | 0.0
2: C1-C2-C4-N5 -159°; C4-N5-O6-C7 -163°; N5-O6-C7-O8 -1°; O6-C7-C9-C10 -62°; C7-C9-C10-C11 -63° | 1.0
3: C1-C2-C4-N5 -158°; C4-N5-O6-C7 -165°; N5-O6-C7-O8 1°; O6-C7-C9-C10 -67°; C7-C9-C10-C11 -73° | 1.4
4: C1-C2-C4-N5 81°; C4-N5-O6-C7 -168°; N5-O6-C7-O8 -175°; O6-C7-C9-C10 74°; C7-C9-C10-C11 -119° | 1.5

## CC(C)CC(=O)O/N=C/C1CC1

1: C1-C2-C4-C5 66°; C2-C4-C5-O6 27°; C4-C5-O7-N8 -176°; C5-O7-N8-C9 -177°; N8-C9-C10-C11 146° | 0.0
2: C1-C2-C4-C5 -167°; C2-C4-C5-O6 5°; C4-C5-O7-N8 -1°; C5-O7-N8-C9 -178°; N8-C9-C10-C11 -146° | 0.4
3: C1-C2-C4-C5 -171°; C2-C4-C5-O6 24°; C4-C5-O7-N8 -177°; C5-O7-N8-C9 -179°; N8-C9-C10-C11 -8° | 2.3
4: C1-C2-C4-C5 -170°; C2-C4-C5-O6 19°; C4-C5-O7-N8 180°; C5-O7-N8-C9 170°; N8-C9-C10-C11 -66° | 2.6
5: C1-C2-C4-C5 60°; C2-C4-C5-O6 79°; C4-C5-O7-N8 177°; C5-O7-N8-C9 -176°; N8-C9-C10-C11 64° | 6.6

## CC(C)CC(=O)O/N=C\CN

1: C1-C2-C4-C5 63°; C2-C4-C5-O6 37°; C4-C5-O7-N8 -170°; C5-O7-N8-C9 -82°; N8-C9-C10-N11 106°; hydrogen bond N11-H···O6 2.24 Å | 0.0
2: C1-C2-C4-C5 167°; C2-C4-C5-O6 -7°; C4-C5-O7-N8 3°; C5-O7-N8-C9 -179°; N8-C9-C10-N11 -72° | 2.4
3: C1-C2-C4-C5 -67°; C2-C4-C5-O6 -28°; C4-C5-O7-N8 173°; C5-O7-N8-C9 169°; N8-C9-C10-N11 70° | 3.0
4: C1-C2-C4-C5 68°; C2-C4-C5-O6 20°; C4-C5-O7-N8 -175°; C5-O7-N8-C9 -175°; N8-C9-C10-N11 -69° | 3.0
5: C1-C2-C4-C5 -175°; C2-C4-C5-O6 61°; C4-C5-O7-N8 -179°; C5-O7-N8-C9 -174°; N8-C9-C10-N11 69° | 3.0

## CC(C)CC(=O)O/N=C/S(C)(=O)=O

1: C1-C2-C4-C5 -170°; C2-C4-C5-O6 20°; C4-C5-O7-N8 -177°; C5-O7-N8-C9 180°; N8-C9-S10-C11 -1° | 0.0
2: C1-C2-C4-C5 -65°; C2-C4-C5-O6 -45°; C4-C5-O7-N8 177°; C5-O7-N8-C9 176°; N8-C9-S10-C11 -3° | 0.7
3: C1-C2-C4-C5 -174°; C2-C4-C5-O6 53°; C4-C5-O7-N8 179°; C5-O7-N8-C9 180°; N8-C9-S10-C11 -1° | 0.8
4: C1-C2-C4-C5 -59°; C2-C4-C5-O6 107°; C4-C5-O7-N8 177°; C5-O7-N8-C9 179°; N8-C9-S10-C11 1° | 1.7

## CC(C)CC(=O)O/N=C\S(C)(=O)=O

1: C1-C2-C4-C5 -57°; C2-C4-C5-O6 116°; C4-C5-O7-N8 178°; C5-O7-N8-C9 -167°; N8-C9-S10-C11 -63° | 0.0
2: C1-C2-C4-C5 67°; C2-C4-C5-O6 22°; C4-C5-O7-N8 -176°; C5-O7-N8-C9 -173°; N8-C9-S10-C11 -61° | 1.1
3: C1-C2-C4-C5 70°; C2-C4-C5-O6 9°; C4-C5-O7-N8 -7°; C5-O7-N8-C9 175°; N8-C9-S10-C11 55° | 2.4